## Calculated electron affinities of radicals (isolated molecules, 298.15 K, from a machine-learned potential, ±2 kJ/mol)

radical: anion; electron affinity (kJ/mol)
O=NOc1ncccc1[S]: O=NOc1ncccc1[S-]; 274
COc1ccc([CH]C(=O)F)cc1: COc1ccc([CH-]C(=O)F)cc1; 214
C=CCC1C[CH]C(=O)N1: C=CCC1C[CH-]C(=O)N1; 143
C=CCC1CCC(=O)[N]1: C=CCC1CCC(=O)[N-]1; 266
CC(=O)[N]C[SiH2]CO: CC(=O)[N-]C[SiH2]CO; 295
CC(=O)NC[SiH2]C[O]: CC(=O)NC[SiH2]C[O-]; 249